**Enthalpies of homolysis, computed (gas phase, 298.15 K, ±2 kJ/mol)**

CCCC=Cc1cccc(C#N)c1:

bond	radicals formed	enthalpy of homolysis (kJ/mol)
C-C	ethyl radical, [CH2]C + [CH2]C=Cc1cccc(C#N)c1	293
C-H	CC[CH]C=Cc1cccc(C#N)c1 + hydrogen atom, [H]	340
C-C	methyl radical, [CH3] + [CH2]CC=Cc1cccc(C#N)c1	376
C-H	C[CH]CC=Cc1cccc(C#N)c1 + hydrogen atom, [H]	414
C-C	[CH2]CC + [CH]=Cc1cccc(C#N)c1	424
C-H	[CH2]CCC=Cc1cccc(C#N)c1 + hydrogen atom, [H]	424
C-H	CCCC=[C]c1cccc(C#N)c1 + hydrogen atom, [H]	436
C-H	CCC[C]=Cc1cccc(C#N)c1 + hydrogen atom, [H]	451
C-H	CCCC=Cc1[c]ccc(C#N)c1 + hydrogen atom, [H]	474
C-H	CCCC=Cc1c[c]cc(C#N)c1 + hydrogen atom, [H]	474
C-H	CCCC=Cc1[c]c(C#N)ccc1 + hydrogen atom, [H]	476
C-H	CCCC=Cc1cc[c]c(C#N)c1 + hydrogen atom, [H]	481
C-C	[CH]=CCCC + N#Cc1c[c]ccc1	492
C-C	CCCC=Cc1c[c]ccc1 + [C]#N	560

CCCC=Cc1cccc(C(=O)O)c1:

bond	radicals formed	enthalpy of homolysis (kJ/mol)
C-C	ethyl radical, [CH2]C + [CH2]C=Cc1cccc(C(=O)O)c1	293
C-H	CC[CH]C=Cc1cccc(C(=O)O)c1 + hydrogen atom, [H]	341
C-C	methyl radical, [CH3] + [CH2]CC=Cc1cccc(C(=O)O)c1	376
C-H	C[CH]CC=Cc1cccc(C(=O)O)c1 + hydrogen atom, [H]	414
C-C	[CH2]CC + [CH]=Cc1cccc(C(=O)O)c1	423
C-H	[CH2]CCC=Cc1cccc(C(=O)O)c1 + hydrogen atom, [H]	424
C-H	CCCC=[C]c1cccc(C(=O)O)c1 + hydrogen atom, [H]	437
C-C	CCCC=Cc1c[c]ccc1 + O=[C]O	447
C-H	CCC[C]=Cc1cccc(C(=O)O)c1 + hydrogen atom, [H]	452
O-H	CCCC=Cc1cccc(C([O])=O)c1 + hydrogen atom, [H]	457
C-O	CCCC=Cc1cccc([C]=O)c1 + hydroxyl radical, [OH]	458
C-H	CCCC=Cc1c[c]cc(C(=O)O)c1 + hydrogen atom, [H]	473
C-H	CCCC=Cc1[c]ccc(C(=O)O)c1 + hydrogen atom, [H]	473
C-H	CCCC=Cc1[c]c(C(=O)O)ccc1 + hydrogen atom, [H]	477
C-H	CCCC=Cc1cc[c]c(C(=O)O)c1 + hydrogen atom, [H]	478
C-C	[CH]=CCCC + O=C(O)c1c[c]ccc1	490

CCCC=Cc1cccc(C(=O)OC)c1:

bond	radicals formed	enthalpy of homolysis (kJ/mol)
C-C	ethyl radical, [CH2]C + [CH2]C=Cc1cccc(C(=O)OC)c1	293
C-H	CC[CH]C=Cc1cccc(C(=O)OC)c1 + hydrogen atom, [H]	341
C-O	CCCC=Cc1cccc(C([O])=O)c1 + methyl radical, [CH3]	365
C-C	methyl radical, [CH3] + [CH2]CC=Cc1cccc(C(=O)OC)c1	376
C-H	C[CH]CC=Cc1cccc(C(=O)OC)c1 + hydrogen atom, [H]	414
C-H	[CH2]OC(=O)c1cccc(C=CCCC)c1 + hydrogen atom, [H]	415
C-O	CCCC=Cc1cccc([C]=O)c1 + methoxy radical, C[O]	420
C-C	[CH2]CC + [CH]=Cc1cccc(C(=O)OC)c1	422
C-H	[CH2]CCC=Cc1cccc(C(=O)OC)c1 + hydrogen atom, [H]	424
C-H	CCCC=[C]c1cccc(C(=O)OC)c1 + hydrogen atom, [H]	436
C-C	CCCC=Cc1c[c]ccc1 + CO[C]=O	451
C-H	CCC[C]=Cc1cccc(C(=O)OC)c1 + hydrogen atom, [H]	451
C-H	CCCC=Cc1[c]c(C(=O)OC)ccc1 + hydrogen atom, [H]	473
C-H	CCCC=Cc1c[c]cc(C(=O)OC)c1 + hydrogen atom, [H]	473
C-H	CCCC=Cc1[c]ccc(C(=O)OC)c1 + hydrogen atom, [H]	473
C-H	CCCC=Cc1cc[c]c(C(=O)OC)c1 + hydrogen atom, [H]	477
C-C	[CH]=CCCC + COC(=O)c1c[c]ccc1	490

CCCC=Cc1cccc(C(C)C)c1:

bond	radicals formed	enthalpy of homolysis (kJ/mol)
C-C	ethyl radical, [CH2]C + [CH2]C=Cc1cccc(C(C)C)c1	291
C-C	C[CH]c1cccc(C=CCCC)c1 + methyl radical, [CH3]	320
C-H	CC[CH]C=Cc1cccc(C(C)C)c1 + hydrogen atom, [H]	339
C-H	CCCC=Cc1cccc([C](C)C)c1 + hydrogen atom, [H]	365
C-C	methyl radical, [CH3] + [CH2]CC=Cc1cccc(C(C)C)c1	375
C-H	C[CH]CC=Cc1cccc(C(C)C)c1 + hydrogen atom, [H]	416
C-C	CCCC=Cc1c[c]ccc1 + isopropyl radical, C[CH]C	421
C-C	[CH2]CC + [CH]=Cc1cccc(C(C)C)c1	422
C-H	[CH2]CCC=Cc1cccc(C(C)C)c1 + hydrogen atom, [H]	424
C-H	[CH2]C(C)c1cccc(C=CCCC)c1 + hydrogen atom, [H]	425
C-H	CCCC=[C]c1cccc(C(C)C)c1 + hydrogen atom, [H]	434
C-H	CCC[C]=Cc1cccc(C(C)C)c1 + hydrogen atom, [H]	451
C-H	CCCC=Cc1[c]c(C(C)C)ccc1 + hydrogen atom, [H]	465
C-H	CCCC=Cc1cc[c]c(C(C)C)c1 + hydrogen atom, [H]	470
C-H	CCCC=Cc1c[c]cc(C(C)C)c1 + hydrogen atom, [H]	470
C-H	CCCC=Cc1[c]ccc(C(C)C)c1 + hydrogen atom, [H]	473
C-C	[CH]=CCCC + CC(C)c1c[c]ccc1	487